## Computed enthalpies of isomers (isolated molecules, 298.15 K)

### C13H10N4O4S (±4 kJ/mol)

isomer: ΔH relative to the lowest isomer listed (kJ/mol)
COc1ccc(C(C)=O)cc1S(=O)(=O)c1nncc(C#N)n1: 156.7
O=S(=O)(c1cnc(NO)nc1O)c1ccnc2ccccc12: 0.0

### C12H13F3N2 (±1.1 kJ/mol)

C=C[C@@H](N/C=C\C(F)(F)F)c1ccc(N)cc1: 9.8
C=C[C@@H](N/C=C/C(F)(F)F)c1ccc(N)cc1: 0.0

### C12H19N3O2S2 (±1.2 kJ/mol)

CN1CCC[C@@H]2SCC[C@H](S(=O)(=O)c3ccn[nH]3)[C@@H]21: 17.0
CN1CCC[C@@H]2SCC[C@@H](S(=O)(=O)c3ccn[nH]3)[C@@H]21: 2.8
CN1CCC[C@@H]2SCC[C@@H](S(=O)(=O)c3ccn[nH]3)[C@H]21: 0.9
CN1CCC[C@@H]2SCC[C@H](S(=O)(=O)c3ccn[nH]3)[C@H]21: 0.0

### C10H15BrO2 (±1 kJ/mol)

C=C[C@@H]1CC[C@H](OC(C)=O)C[C@@H]1Br: 7.8
C=C[C@@H]1CC[C@@H](OC(C)=O)C[C@@H]1Br: 0.5
C=C[C@@H]1CC[C@@H](OC(C)=O)C[C@H]1Br: 0.5
C=C[C@@H]1CC[C@H](OC(C)=O)C[C@H]1Br: 0.0

### C12H12F2N2O3S (±1.3 kJ/mol)

CC(=O)N[C@@H]1C[C@H]1[C@@H](S)OC(=O)c1cc(F)c(F)cn1: 2.8
CC(=O)N[C@@H]1C[C@H]1[C@H](S)OC(=O)c1cc(F)c(F)cn1: 0.8
CC(=O)N[C@@H]1C[C@@H]1[C@@H](S)OC(=O)c1cc(F)c(F)cn1: 0.1
CC(=O)N[C@@H]1C[C@@H]1[C@H](S)OC(=O)c1cc(F)c(F)cn1: 0.0

### C10H16OS (±0.9 kJ/mol)

C1CC[C@@]23SCO[C@H]2CC[C@@H]3C1: 148.1
C1CC[C@@]23SCO[C@H]2CC[C@H]3C1: 45.9
C1CC[C@@]23SCO[C@@H]2CC[C@@H]3C1: 2.7
C1CC[C@@]23SCO[C@@H]2CC[C@H]3C1: 0.0